Distorted molecules: calculated positions (Å) and forces (kcal/mol/Å, ±0.2); atoms in the order of the SMILES, hydrogens last

O=C(OCF)OCF

Energy above the relaxed shape: 48.0 kcal/mol

atom	x (Å)	y (Å)	z (Å)	Fx (kcal/mol/Å)	Fy (kcal/mol/Å)	Fz (kcal/mol/Å)
O1	-0.017	1.147	0.545	-11.4	-89.2	-15.4
C2	0.021	0.006	0.006	41.3	103.5	41.7
O3	0.470	-1.148	0.530	-13.2	31.0	12.2
C4	0.700	-0.990	1.887	-98.5	-178.0	-29.7
F5	-0.498	-1.083	2.557	6.6	9.6	-1.6
O6	-0.039	-0.172	-1.255	-42.8	-18.1	-91.9
C7	-0.651	0.893	-2.076	153.1	69.1	144.9
F8	-1.849	1.041	-1.877	-172.7	-9.5	25.3
H9	1.205	-0.261	2.175	85.7	167.1	43.9
H10	1.256	-1.856	2.129	10.6	-25.7	9.1
H11	-0.466	0.742	-3.028	36.4	-30.2	-102.9
H12	-0.197	1.834	-1.577	5.1	-29.5	-35.6

CC#C/C=C\[C@H](O)c1ccc(C(F)(F)F)cc1

Energy above the relaxed shape: 13.6 kcal/mol

atom	x (Å)	y (Å)	z (Å)	Fx (kcal/mol/Å)	Fy (kcal/mol/Å)	Fz (kcal/mol/Å)
C1	0.923	-3.158	-3.649	7.4	-11.8	15.1
C2	0.300	-1.902	-3.355	-47.5	116.1	24.0
C3	-0.200	-0.762	-3.123	57.1	-138.7	-20.5
C4	-0.783	0.447	-2.826	-15.0	47.1	-22.8
C5	-1.428	0.802	-1.721	9.3	-31.9	34.8
C6	-1.555	-0.120	-0.525	-19.8	-20.3	-10.0
O7	-2.926	-0.112	-0.060	-15.8	-15.2	-41.5
C8	-0.693	0.322	0.612	11.7	5.0	18.1
C9	-1.263	0.802	1.805	68.0	3.2	8.0
C10	-0.384	1.217	2.854	-34.6	1.3	-3.8
C11	0.987	1.161	2.710	-13.5	7.9	8.2
C12	1.910	1.583	3.816	-12.6	-8.8	-17.3
F13	2.513	0.511	4.337	3.8	-1.1	10.0
F14	2.876	2.390	3.380	3.8	5.4	0.9
F15	1.237	2.211	4.772	4.7	2.8	10.5
C16	1.513	0.684	1.542	7.0	-21.6	-44.5
C17	0.724	0.239	0.475	-48.2	19.5	42.8
H18	1.963	-3.173	-3.317	-0.3	1.7	-6.3
H19	0.430	-3.960	-3.120	-5.1	-5.4	5.1
H20	0.834	-3.379	-4.687	5.4	-3.8	-19.7
H21	-0.743	1.193	-3.615	2.7	0.0	-0.3
H22	-1.791	1.781	-1.552	-8.7	18.8	-3.1
H23	-1.287	-1.181	-0.803	-1.8	24.4	2.3
H24	-3.486	-0.431	-0.834	26.5	15.5	37.1
H25	-2.294	0.856	1.969	-28.9	0.0	-1.4
H26	-0.827	1.609	3.779	6.2	-5.9	-11.1
H27	2.565	0.612	1.409	17.8	1.2	2.5
H28	1.067	-0.175	-0.432	20.4	-5.8	-17.2

N#CC[C@H]1CC[C@@H](CF)C1=O

Energy above the relaxed shape: 12.2 kcal/mol

atom	x (Å)	y (Å)	z (Å)	Fx (kcal/mol/Å)	Fy (kcal/mol/Å)	Fz (kcal/mol/Å)
N1	3.599	1.899	-1.388	0.3	0.6	0.4
C2	2.656	1.248	-1.542	-1.4	-4.7	-2.9
C3	1.460	0.421	-1.691	17.1	-58.0	-48.5
C4	1.007	-0.144	-0.352	2.2	-4.0	-3.3
C5	0.548	0.863	0.700	-0.5	1.2	-0.6
C6	-0.318	0.026	1.655	0.2	-0.8	-0.5
C7	-1.056	-0.974	0.754	-0.3	-0.3	0.2
C8	-2.462	-0.561	0.382	-0.1	0.6	0.1
F9	-2.436	0.720	-0.166	0.0	-0.2	0.1
C10	-0.199	-1.056	-0.510	0.0	-0.1	-0.5
O11	-0.468	-1.702	-1.491	-0.4	-0.5	0.5
H12	1.709	-0.552	-2.527	-17.8	68.4	58.2
H13	0.666	1.028	-2.125	0.7	-3.1	-3.0
H14	1.807	-0.763	0.073	-0.5	0.4	-0.2
H15	1.378	1.354	1.200	0.3	0.1	0.1
H16	-0.065	1.629	0.221	-0.1	0.2	0.2
H17	0.323	-0.511	2.354	0.0	0.2	0.1
H18	-1.002	0.641	2.235	0.0	0.3	-0.1
H19	-1.122	-1.973	1.191	0.0	0.1	0.0
H20	-2.875	-1.232	-0.368	-0.1	-0.2	-0.2
H21	-3.108	-0.526	1.258	0.1	-0.1	-0.1